Computed conformers (isolated molecules, atoms numbered as in the SMILES, hydrogens last, machine-learned potential, ±0.4 kJ/mol)

NC(=O)CC(=O)SCCC(=O)O:

{"conformer": "1", "shape": "H13-N1-C2-O3 -168°; N1-C2-C4-C5 -44°; C2-C4-C5-O6 50°; C4-C5-S7-C8 -177°; C5-S7-C8-C9 -81°; hydrogen bond N1-H···O6 2.06 Å", "energy_above_the_lowest_kj_per_mol": 0.00}
{"conformer": "2", "shape": "H13-N1-C2-O3 -170°; N1-C2-C4-C5 -43°; C2-C4-C5-O6 52°; C4-C5-S7-C8 -179°; C5-S7-C8-C9 80°; hydrogen bond N1-H···O6 2.06 Å", "energy_above_the_lowest_kj_per_mol": 0.10}
{"conformer": "3", "shape": "H13-N1-C2-O3 -7°; N1-C2-C4-C5 -45°; C2-C4-C5-O6 55°; C4-C5-S7-C8 -179°; C5-S7-C8-C9 -76°; hydrogen bond N1-H···O6 2.09 Å", "energy_above_the_lowest_kj_per_mol": 1.74}
{"conformer": "4", "shape": "H13-N1-C2-O3 171°; N1-C2-C4-C5 42°; C2-C4-C5-O6 -53°; C4-C5-S7-C8 179°; C5-S7-C8-C9 -77°; hydrogen bond N1-H···O6 2.07 Å", "energy_above_the_lowest_kj_per_mol": 1.86}
{"conformer": "5", "shape": "H13-N1-C2-O3 -8°; N1-C2-C4-C5 -44°; C2-C4-C5-O6 50°; C4-C5-S7-C8 -178°; C5-S7-C8-C9 178°; hydrogen bond N1-H···O6 2.06 Å", "energy_above_the_lowest_kj_per_mol": 8.35}

NC(=O)CSC(=O)CC(F)(F)F:

{"conformer": "1", "shape": "H13-N1-C2-O3 -173°; N1-C2-C4-S5 -83°; C2-C4-S5-C6 88°; C4-S5-C6-O7 -2°; S5-C6-C8-C9 112°; hydrogen bond N1-H···O7 2.11 Å", "energy_above_the_lowest_kj_per_mol": 0.00}
{"conformer": "2", "shape": "H13-N1-C2-O3 5°; N1-C2-C4-S5 84°; C2-C4-S5-C6 -87°; C4-S5-C6-O7 2°; S5-C6-C8-C9 116°; hydrogen bond N1-H···O7 2.10 Å", "energy_above_the_lowest_kj_per_mol": 0.51}
{"conformer": "3", "shape": "H13-N1-C2-O3 6°; N1-C2-C4-S5 83°; C2-C4-S5-C6 -89°; C4-S5-C6-O7 4°; S5-C6-C8-C9 -163°; hydrogen bond N1-H···O7 2.11 Å", "energy_above_the_lowest_kj_per_mol": 1.28}
{"conformer": "4", "shape": "H13-N1-C2-O3 5°; N1-C2-C4-S5 85°; C2-C4-S5-C6 -86°; C4-S5-C6-O7 0°; S5-C6-C8-C9 152°; hydrogen bond N1-H···O7 2.11 Å", "energy_above_the_lowest_kj_per_mol": 1.60}
{"conformer": "5", "shape": "H13-N1-C2-O3 174°; N1-C2-C4-S5 11°; C2-C4-S5-C6 75°; C4-S5-C6-O7 4°; S5-C6-C8-C9 100°", "energy_above_the_lowest_kj_per_mol": 7.33}

NC(=O)CSC(=O)CC1CC1:

{"conformer": "1", "shape": "H12-N1-C2-O3 171°; N1-C2-C4-S5 83°; C2-C4-S5-C6 -86°; C4-S5-C6-O7 1°; S5-C6-C8-C9 -109°; hydrogen bond N1-H···O7 2.07 Å", "energy_above_the_lowest_kj_per_mol": 0.00}
{"conformer": "2", "shape": "H12-N1-C2-O3 7°; N1-C2-C4-S5 83°; C2-C4-S5-C6 -87°; C4-S5-C6-O7 0°; S5-C6-C8-C9 -95°; hydrogen bond N1-H···O7 2.08 Å", "energy_above_the_lowest_kj_per_mol": 1.46}
{"conformer": "3", "shape": "H12-N1-C2-O3 171°; N1-C2-C4-S5 83°; C2-C4-S5-C6 -88°; C4-S5-C6-O7 5°; S5-C6-C8-C9 91°; hydrogen bond N1-H···O7 2.06 Å", "energy_above_the_lowest_kj_per_mol": 1.79}
{"conformer": "4", "shape": "H12-N1-C2-O3 -172°; N1-C2-C4-S5 -83°; C2-C4-S5-C6 88°; C4-S5-C6-O7 -5°; S5-C6-C8-C9 -86°; hydrogen bond N1-H···O7 2.08 Å", "energy_above_the_lowest_kj_per_mol": 1.87}
{"conformer": "5", "shape": "H12-N1-C2-O3 3°; N1-C2-C4-S5 80°; C2-C4-S5-C6 -87°; C4-S5-C6-O7 1°; S5-C6-C8-C9 -106°; hydrogen bond N1-H···O7 2.08 Å", "energy_above_the_lowest_kj_per_mol": 4.08}

NC(=O)CSC(=O)CO:

{"conformer": "1", "shape": "H10-N1-C2-O3 -173°; N1-C2-C4-S5 -83°; C2-C4-S5-C6 88°; C4-S5-C6-O7 -4°; S5-C6-C8-O9 175°; hydrogen bond N1-H···O7 2.11 Å; hydrogen bond O9-H···O7 2.07 Å", "energy_above_the_lowest_kj_per_mol": 0.00}
{"conformer": "2", "shape": "H10-N1-C2-O3 -174°; N1-C2-C4-S5 -16°; C2-C4-S5-C6 -76°; C4-S5-C6-O7 2°; S5-C6-C8-O9 -174°; hydrogen bond O9-H···O7 2.08 Å", "energy_above_the_lowest_kj_per_mol": 8.64}

NC(=O)CSC(=O)C[SiH3]:

{"conformer": "1", "shape": "H10-N1-C2-O3 -5°; N1-C2-C4-S5 -82°; C2-C4-S5-C6 86°; C4-S5-C6-O7 0°; S5-C6-C8-Si9 99°; hydrogen bond N1-H···O7 2.08 Å", "energy_above_the_lowest_kj_per_mol": 0.00}
{"conformer": "2", "shape": "H10-N1-C2-O3 7°; N1-C2-C4-S5 83°; C2-C4-S5-C6 -88°; C4-S5-C6-O7 5°; S5-C6-C8-Si9 103°; hydrogen bond N1-H···O7 2.07 Å", "energy_above_the_lowest_kj_per_mol": 0.03}
{"conformer": "3", "shape": "H10-N1-C2-O3 176°; N1-C2-C4-S5 13°; C2-C4-S5-C6 76°; C4-S5-C6-O7 3°; S5-C6-C8-Si9 99°", "energy_above_the_lowest_kj_per_mol": 9.32}

NC(=O)CSC(=O)Cc1ccco1:

{"conformer": "1", "shape": "H14-N1-C2-O3 172°; N1-C2-C4-S5 83°; C2-C4-S5-C6 -88°; C4-S5-C6-O7 4°; S5-C6-C8-C9 -24°; hydrogen bond N1-H···O7 2.08 Å", "energy_above_the_lowest_kj_per_mol": 0.00}
{"conformer": "2", "shape": "H14-N1-C2-O3 172°; N1-C2-C4-S5 81°; C2-C4-S5-C6 -88°; C4-S5-C6-O7 4°; S5-C6-C8-C9 -140°; hydrogen bond N1-H···O7 2.07 Å", "energy_above_the_lowest_kj_per_mol": 3.54}
{"conformer": "3", "shape": "H14-N1-C2-O3 -173°; N1-C2-C4-S5 -81°; C2-C4-S5-C6 87°; C4-S5-C6-O7 -1°; S5-C6-C8-C9 112°; hydrogen bond N1-H···O7 2.07 Å", "energy_above_the_lowest_kj_per_mol": 3.64}
{"conformer": "4", "shape": "H14-N1-C2-O3 -7°; N1-C2-C4-S5 -82°; C2-C4-S5-C6 87°; C4-S5-C6-O7 -2°; S5-C6-C8-C9 118°; hydrogen bond N1-H···O7 2.08 Å", "energy_above_the_lowest_kj_per_mol": 3.64}
{"conformer": "5", "shape": "H14-N1-C2-O3 172°; N1-C2-C4-S5 83°; C2-C4-S5-C6 -87°; C4-S5-C6-O7 4°; S5-C6-C8-C9 106°; hydrogen bond N1-H···O7 2.07 Å", "energy_above_the_lowest_kj_per_mol": 4.20}